**Reaction enthalpies from bond strengths (calculated, isolated molecules, 298.15 K, bond dissociation enthalpies in kJ/mol, ±1.8 kJ/mol)**

CO[SiH2]CO + Br → CO[SiH2]Br + CO
Broken: Si-C in CO[SiH2]CO 341.4, Br-H in Br 364.7
Formed: Si-Br in CO[SiH2]Br 413.2, C-H in CO 401.6
ΔH = 706.1 - 814.8 = -108.7 kJ/mol